# Enthalpies of isomers, calculated (isolated molecules, 298.15 K)

## C11H7F3N2 (±0.7 kcal/mol)

| isomer | relative enthalpy (kcal/mol) |
| --- | --- |
| FC(F)(F)c1ccc(-c2ccncn2)cc1 | 0.0 |
| N#CC[C@H](C#N)c1ccc(C(F)(F)F)cc1 | 11.8 |
| FC(F)(F)c1cnc(-c2ccccc2)nc1 | 0.6 |

## C11H14ClN (±0.2 kcal/mol)

| isomer | relative enthalpy (kcal/mol) |
| --- | --- |
| CN(/C=C\Cc1ccccc1)CCl | 3.3 |
| CN(/C=C/Cc1ccccc1)CCl | 0.0 |